## Calculated acidities of CC(=O)c1ccc(C(=O)O)s1 (isolated molecules, 298.15 K, from a machine-learned potential, ±0.5 kcal/mol)

ion formed: atom; deprotonation enthalpy (kcal/mol)
CC(=O)c1ccc(C(=O)[O-])s1: O; 330.6
[CH2-]C(=O)c1ccc(C(=O)O)s1: C; 352.4